**Computed conformers of N#Cc1ccc([C@H](C[C@@H]2CO2)C(=O)O)cc1 (isolated molecules, atoms numbered as in the SMILES, hydrogens last, machine-learned potential, ±0.004 eV)**

{"conformer": "1", "shape": "C5-C6-C7-C8 -108°; C6-C7-C8-C9 60°; C7-C8-C9-C10 135°; C6-C7-C12-O13 94°; C7-C12-O14-H25 177°", "relative_energy_ev": 0.000}
{"conformer": "2", "shape": "C5-C6-C7-C8 -114°; C6-C7-C8-C9 163°; C7-C8-C9-C10 130°; C6-C7-C12-O13 73°; C7-C12-O14-H25 180°", "relative_energy_ev": 0.062}
{"conformer": "3", "shape": "C5-C6-C7-C8 59°; C6-C7-C8-C9 62°; C7-C8-C9-C10 137°; C6-C7-C12-O13 -100°; C7-C12-O14-H25 -178°", "relative_energy_ev": 0.067}
{"conformer": "4", "shape": "C5-C6-C7-C8 60°; C6-C7-C8-C9 66°; C7-C8-C9-C10 -94°; C6-C7-C12-O13 -101°; C7-C12-O14-H25 -179°", "relative_energy_ev": 0.099}